# Proton affinities (calculated, gas phase, 298.15 K, machine-learned potential, ±2 kJ/mol)

## CN(C)CC(C#N)CCO

ion formed: atom, proton affinity (kJ/mol)
C[NH+](C)CC(C#N)CCO: N, 967
CN(C)CC(C#[NH+])CCO: N, 832

## Cc1nnn(CC(CCCc2ccccc2)c2ccccc2)n1

Cc1nn(CC(CCCc2ccccc2)c2ccccc2)n[nH+]1: N, 929
Cc1nnn(CC(CCCc2ccccc2)c2ccccc2)[nH+]1: N, 897
Cc1n[nH+]n(CC(CCCc2ccccc2)c2ccccc2)n1: N, 881

## CCNCC

CC[NH2+]CC: N, 952

## C1COCCSC1

C1COCC[SH+]C1: S, 849
C1C[OH+]CCSC1: O, 837

## NN1CCC([N+](=O)[O-])C1

N[NH+]1CCC([N+](=O)[O-])C1: N, 916
[NH3+]N1CCC([N+](=O)[O-])C1: N, 903

## C=CC(O)C(=O)OCC#N

C=CC(O)C(=[OH+])OCC#N: O, 803
C=CC([OH2+])C(=O)OCC#N: O, 779
C=CC(O)C(=O)[OH+]CC#N: O, 723